Computed isomers of C9H12O2 (isolated molecules, 298.15 K, machine-learned potential, ±0.9 kJ/mol)

isomer: ΔH relative to the lowest isomer listed (kJ/mol)
C=CC/C=C/[C@H]1C[C@@H]1C(=O)O: 0
C=CC/C=C\[C@H]1C[C@@H]1C(=O)O: 0
C=CC/C=C/[C@H]1C[C@H]1C(=O)O: 0
C=CC/C=C\[C@H]1C[C@H]1C(=O)O: 5